# Calculated conformers (gas phase, atoms numbered as in the SMILES, hydrogens last, machine-learned potential, ±0.4 kJ/mol)

## CC[C@]12CC[C@@H](N)[C@H]1CCCN2

conformer: shape | relative energy (kJ/mol)
- 1: C1-C2-C3-C4 -69°; C5-C6-N7-H23 -64°; C2 on C3 axial; C4 on C3 equatorial; C6 on C8 axial | 0.0
- 2: C1-C2-C3-C4 168°; C5-C6-N7-H23 63°; C2 on C3 equatorial; C4 on C3 axial; C6 on C8 equatorial | 3.5
- 3: C1-C2-C3-C4 -70°; C5-C6-N7-H23 64°; C2 on C3 equatorial; C4 on C3 axial; C6 on C8 equatorial | 4.5
- 4: C1-C2-C3-C4 62°; C5-C6-N7-H23 -179°; C2 on C3 axial; C4 on C3 equatorial; C6 on C8 axial | 4.5
- 5: C1-C2-C3-C4 -65°; C5-C6-N7-H23 -60°; C2 on C3 axial; C4 on C3 equatorial; C6 on C8 axial | 5.3

## CC(C)(C)n1c(S(N)(=O)=O)nc(C(F)(F)F)c1C(F)F

- 1: C1-C2-N5-C6 -152°; N5-C6-S7-N8 -165°; C6-S7-N8-H30 -63°; N11-C12-C13-F14 13°; C12-C17-C18-F19 -126° | 0.0
- 2: C1-C2-N5-C6 37°; N5-C6-S7-N8 164°; C6-S7-N8-H30 -66°; N11-C12-C13-F14 -5°; C12-C17-C18-F19 -1° | 6.4

## NNc1cccc2cc(S[C@H]3CC[C@H]4SCC[C@H]4C3)nnc12

- 1: H23-N1-N2-C3 -40°; N1-N2-C3-C4 -19°; C8-C9-S10-C11 -168°; C9-S10-C11-C12 72°; S10 on C11 equatorial; S15 on C14 axial; C17 on C18 equatorial | 0.0
- 2: H23-N1-N2-C3 39°; N1-N2-C3-C4 20°; C8-C9-S10-C11 -166°; C9-S10-C11-C12 70°; S10 on C11 equatorial; S15 on C14 axial; C17 on C18 equatorial | 0.1
- 3: H23-N1-N2-C3 -40°; N1-N2-C3-C4 -20°; C8-C9-S10-C11 147°; C9-S10-C11-C12 -51°; S10 on C11 equatorial; S15 on C14 axial; C17 on C18 equatorial | 8.4
- 4: H23-N1-N2-C3 -39°; N1-N2-C3-C4 -20°; C8-C9-S10-C11 154°; C9-S10-C11-C12 -53°; S10 on C11 equatorial; S15 on C14 axial; C17 on C18 equatorial | 8.4
- 5: H23-N1-N2-C3 -98°; N1-N2-C3-C4 -21°; C8-C9-S10-C11 176°; C9-S10-C11-C12 163°; S10 on C11 axial; S15 on C14 equatorial; C17 on C18 axial | 12.4